Computed torsional energies of C[C@@H](F)C(N)=O (isolated molecules, the rest relaxed at each angle, atoms numbered as in the SMILES, hydrogens last, from a machine-learned potential, ±0.4 kJ/mol)

C1-C2-C4-N5 angle (degrees): relative energy (kJ/mol)
-165: 7.8
-150: 3.7
-135: 1.0
-120: 0.0
-105: 0.6
-90: 3.2
-75: 8.0
-60: 14.4
-45: 20.8
-30: 25.4
-15: 27.6
0: 28.4
15: 28.4
30: 28.0
45: 27.4
60: 25.4
75: 23.7
90: 22.6
105: 22.1
120: 21.8
135: 21.2
150: 19.9
165: 17.2
180: 12.8